**Calculated conformers (isolated molecules, atoms numbered as in the SMILES, hydrogens last, from a machine-learned potential, ±0.1 kcal/mol)**

CC(=O)O[C@H]1CC[C@@H](CF)C1

conformer: shape | ΔE (kcal/mol)
- 1: C1-C2-O4-C5 -179°; C2-O4-C5-C6 82°; C7-C8-C9-F10 -178° | 0.00
- 2: C1-C2-O4-C5 179°; C2-O4-C5-C6 167°; C7-C8-C9-F10 -178° | 0.17
- 3: C1-C2-O4-C5 -180°; C2-O4-C5-C6 169°; C7-C8-C9-F10 -62° | 0.45
- 4: C1-C2-O4-C5 -180°; C2-O4-C5-C6 77°; C7-C8-C9-F10 -65° | 0.96

CC(=O)O[C@H]1CC[C@@H](N(C)C)C1

- 1: C1-C2-O4-C5 180°; C2-O4-C5-C6 75°; C7-C8-N9-C10 -61° | 0.00
- 2: C1-C2-O4-C5 -180°; C2-O4-C5-C6 166°; C7-C8-N9-C10 -62° | 0.12
- 3: C1-C2-O4-C5 179°; C2-O4-C5-C6 172°; C7-C8-N9-C10 70° | 0.34
- 4: C1-C2-O4-C5 -179°; C2-O4-C5-C6 73°; C7-C8-N9-C10 163° | 1.10
- 5: C1-C2-O4-C5 179°; C2-O4-C5-C6 75°; C7-C8-N9-C10 68° | 1.75

CC(=O)O[C@H]1CC[C@H](OC(C)=O)C1

- 1: C1-C2-O4-C5 -179°; C2-O4-C5-C6 169°; C7-C8-O9-C10 82°; C8-O9-C10-C11 180° | 0.00
- 2: C1-C2-O4-C5 178°; C2-O4-C5-C6 82°; C7-C8-O9-C10 169°; C8-O9-C10-C11 -178° | 0.05
- 3: C1-C2-O4-C5 179°; C2-O4-C5-C6 74°; C7-C8-O9-C10 168°; C8-O9-C10-C11 179° | 0.65
- 4: C1-C2-O4-C5 -180°; C2-O4-C5-C6 166°; C7-C8-O9-C10 81°; C8-O9-C10-C11 179° | 0.87

CC(=O)O[C@H]1CC[C@H](P(C)C)C1

- 1: C1-C2-O4-C5 180°; C2-O4-C5-C6 167°; C7-C8-P9-C10 72° | 0.00
- 2: C1-C2-O4-C5 -180°; C2-O4-C5-C6 82°; C7-C8-P9-C10 72° | 0.08
- 3: C1-C2-O4-C5 -179°; C2-O4-C5-C6 169°; C7-C8-P9-C10 172° | 0.74
- 4: C1-C2-O4-C5 180°; C2-O4-C5-C6 79°; C7-C8-P9-C10 67° | 0.96
- 5: C1-C2-O4-C5 179°; C2-O4-C5-C6 82°; C7-C8-P9-C10 -46° | 1.15

CC(=O)O[C@H]1CC[C@H](c2ccc(F)cc2)C1

- 1: C1-C2-O4-C5 180°; C2-O4-C5-C6 78°; C7-C8-C9-C10 -63° | 0.00
- 2: C1-C2-O4-C5 180°; C2-O4-C5-C6 79°; C7-C8-C9-C10 -58° | 0.06
- 3: C1-C2-O4-C5 178°; C2-O4-C5-C6 74°; C7-C8-C9-C10 -60° | 0.11
- 4: C1-C2-O4-C5 180°; C2-O4-C5-C6 164°; C7-C8-C9-C10 119° | 0.12
- 5: C1-C2-O4-C5 180°; C2-O4-C5-C6 166°; C7-C8-C9-C10 129° | 0.37

CC(=O)O[C@H]1CC[C@H](c2ccc([N+](=O)[O-])cc2)C1

- 1: C1-C2-O4-C5 179°; C2-O4-C5-C6 78°; C7-C8-C9-C10 -62°; C11-C12-N13-O14 -2° | 0.00
- 2: C1-C2-O4-C5 -180°; C2-O4-C5-C6 81°; C7-C8-C9-C10 129°; C11-C12-N13-O14 0° | 0.20
- 3: C1-C2-O4-C5 -179°; C2-O4-C5-C6 165°; C7-C8-C9-C10 -136°; C11-C12-N13-O14 2° | 0.73
- 4: C1-C2-O4-C5 -180°; C2-O4-C5-C6 166°; C7-C8-C9-C10 -76°; C11-C12-N13-O14 1° | 0.78